Calculated tautomeric equilibria (gas phase, 298.15 K, machine-learned potential, ±1.7 kJ/mol):

| tautomer A | tautomer B | ΔH (A to B) (kJ/mol) | ΔG (A to B) (kJ/mol) |
| --- | --- | --- | --- |
| C=CC=CO | C=CCC=O | -13.9 | -17.5 |
| C=CCC=CC=CC=O | C=CC=CC=CC=CO | 7.0 | 9.2 |
| C=CCC=CC=CC=O | C=CC=CC=CCC=O | -3.9 | -4.0 |
| CC#CC=CC=CN | CC#CC=CCC=N | 18.6 | 17.7 |
| CC(=O)C=CC=CC=O | C=C(O)C=CC=CC=O | 43.3 | 45.1 |
| CC(=O)C=CC=CN | CC(=O)CC=CC=N | 16.0 | 14.0 |
| CC(=O)C=CC=CN | C=C(O)CC=CC=N | 64.2 | 65.3 |
| CC(=O)C=CC=CN | C=C(O)C=CCC=N | 67.2 | 67.7 |
| CC(=O)C=CC=CN | C=C(O)C=CC=CN | 47.7 | 49.7 |
| CC(=O)NC=CC=CN | C=C(O)N=CCCC=N | 109.0 | 109.3 |
| CC(=O)NC=CC=CN | C=C(O)NC=CC=CN | 101.9 | 104.9 |
| CC(=O)NC=CC=CN | CC(=O)N=CCCC=N | 46.5 | 43.5 |
| CC(=O)NC=CC=CN | CC(=O)NC=CCC=N | 7.9 | 7.6 |
| CC(=O)OC=CC=CN | C=C(O)OC=CCC=N | 126.6 | 127.7 |
| CC(=O)OC=CC=CN | C=C(O)OC=CC=CN | 111.7 | 113.8 |
| CC(=O)OC=CC=CN | CC(=O)OC=CCC=N | 16.7 | 15.3 |
| CC=CC=CNC(C)=O | CC=CCC=NC(C)=O | 47.6 | 47.5 |
| CC=CC=CNC(C)=O | CCC=CC=NC(C)=O | 31.0 | 32.9 |
| CC=CC=CNC(C)=O | C=C(O)N=CCC=CC | 112.8 | 116.0 |
| CC=CC=CNC(C)=O | C=C(O)N=CC=CCC | 93.4 | 98.3 |